# Geometry, calculated (isolated molecules, Å, at the energy minimum)

23
C7H11NO4
H -0.2709 1.1518 -3.4776
H -0.0721 -1.4759 3.3836
C 1.2203 0.1069 -0.5983
H 1.5693 -0.2893 1.8297
H -1.8249 0.5161 -1.7464
C -0.0139 1.2058 -2.4175
O 2.1179 0.7832 -0.1744
H -0.5620 -2.7750 0.6421
H -1.7008 2.1352 -1.7172
C 0.8358 -0.0070 -2.0470
H 1.7417 -0.0165 -2.6482
C -0.5558 -2.6680 1.7162
C -0.1669 0.8785 2.0911
H -0.9574 -3.4758 2.3091
H 0.5741 2.1088 -2.2600
H 0.2793 -0.9279 -2.2148
C 0.5124 -0.4024 1.5886
N -1.1903 1.2791 -1.5434
O -0.0474 1.1844 3.2463
C -0.0694 -1.5808 2.3072
H -0.8919 1.2633 0.3101
O -0.8896 1.5927 1.2383
O 0.3625 -0.5874 0.1827
SMILES: C=C[C@@H](OC(=O)CCN)C(=O)O

26
C8H13NO4
H -3.2559 -0.1700 -0.3723
C -0.8342 -1.4426 0.0148
C -3.3278 -1.1981 -0.0517
H -0.1030 2.4019 -0.2310
H -4.3110 -1.6244 0.0787
H 0.9406 0.2320 3.6763
H 0.2758 -1.4119 3.8965
C -0.0792 -1.6736 1.3169
N 1.8945 1.7869 -2.9050
H 2.3082 2.3270 -0.8703
H 1.8088 -1.1919 3.0339
O 0.1211 -0.5553 2.0116
H 2.2131 0.8452 -2.7166
O 1.3511 -0.2426 -0.7783
H 2.6629 2.2747 -3.3442
C 0.8362 -0.7534 3.2388
H 1.4051 3.4961 -1.8315
H -2.3164 -2.9611 0.4993
H -0.3096 -2.0392 -0.7324
O 0.2490 -2.7743 1.6735
C 1.5407 2.4317 -1.6440
H -0.5508 1.9681 -1.8747
C 0.3432 0.4175 -0.7569
C -2.2424 -1.9316 0.1736
O -0.8523 -0.0804 -0.3820
C 0.2324 1.8694 -1.1229
SMILES: C=C[C@@H](OC(=O)CCN)C(=O)OC

30
C10H17NO2
H 0.5453 3.4467 -1.8558
H -2.2697 -2.1177 0.4323
H 0.5576 3.0253 -4.3135
H 0.9074 -0.4108 4.1142
C 1.4340 -0.6523 3.1923
C 0.9985 0.2724 2.0346
N 0.1599 2.3603 -3.6648
C 0.7523 -1.8241 2.4517
H 1.7593 0.3282 1.2574
H -0.9199 3.8734 -2.7386
H 0.8952 1.7074 -3.4255
O 0.9297 0.8224 -1.2366
C -0.8968 -3.3657 -0.5551
H 1.4535 -2.3327 1.7885
C -1.2696 -2.2289 0.0284
H 2.4975 -0.7354 3.4010
O -1.0170 0.0897 -0.3657
C -0.2585 0.9494 -1.0621
H -1.9164 1.6708 -2.1584
H -1.0124 -0.5676 2.1810
H -1.5175 2.6060 -0.7259
H 0.6609 1.2775 2.2775
C -0.2800 3.0403 -2.4497
C -1.0885 2.0908 -1.5873
H 0.2130 -2.5669 3.0340
C -0.3529 -1.0651 0.2099
H -1.5718 -4.2049 -0.6379
H 0.5821 -1.2256 -0.3262
H 0.0973 -3.4819 -0.9662
C -0.0726 -0.7809 1.6666
SMILES: C=C[C@@H](OC(=O)CCN)C1CCC1

25
C7H13NO3S
H -1.9114 2.5759 -1.8283
O -1.8438 0.3087 -0.3017
H 0.7803 -3.4244 3.1579
N -2.2318 3.2579 0.1810
H 0.4519 1.9394 -1.4269
H -2.8833 4.0031 -0.0226
S 0.7583 -2.1736 -1.1030
H 2.5778 -0.7195 -0.6133
H 2.8586 -2.3751 0.0412
C 0.2663 -3.0264 2.2960
H 0.3315 2.4994 0.2399
H -0.6283 -3.5378 1.9672
C -1.3769 3.0076 -0.9769
C -0.2371 2.0849 -0.5925
H 3.0111 -2.0626 -1.7062
C 2.4862 -1.7879 -0.7951
O 0.3041 -0.0144 0.3227
H -2.7849 2.4311 0.3668
C -0.7215 0.7211 -0.2009
O 0.3374 -1.2745 -2.2025
H -0.9924 -1.6148 0.3919
H -0.9526 3.9573 -1.2997
C 0.7174 -1.9439 1.6637
C 0.0740 -1.4013 0.4404
H 1.6089 -1.4303 2.0011
SMILES: C=C[C@@H](OC(=O)CCN)[S@](C)=O

32
C12H14N2O4
C -1.1867 -0.1248 1.2114
N 4.3718 -1.4059 0.6898
O -1.5674 0.8870 0.2518
H -3.0158 0.3707 -3.4478
H -1.7797 -1.0166 1.0034
O 4.6854 -2.5871 0.7015
C -0.7702 0.4417 3.6255
C -2.0799 1.5723 -1.9420
C -1.7567 0.4396 -1.0076
H 2.3752 -3.1346 0.9296
H -0.0497 -2.5809 1.1266
H -2.9996 2.0420 -1.5887
N -0.9245 0.6142 -3.8632
H 0.8910 1.5870 0.9322
C 2.0319 -2.1124 0.9378
C 2.9457 -1.0786 0.8175
H -1.2844 2.3127 -1.8544
H -0.9539 0.4803 -4.8641
O -1.6747 -0.7230 -1.3147
O 5.1581 -0.4767 0.5811
H -0.7404 -0.2903 -3.4490
C -2.2103 1.1089 -3.3805
C 2.5640 0.2548 0.8090
C 0.2715 -0.4628 1.0567
H 0.2434 0.0676 3.5913
H -2.5728 0.8075 2.6170
H -1.1296 0.8249 4.5689
H -2.4964 1.9651 -3.9901
H 3.3128 1.0243 0.7095
C 0.6854 -1.7912 1.0529
C -1.5599 0.4282 2.5547
C 1.2162 0.5563 0.9340
SMILES: C=C[C@@H](OC(=O)CCN)c1ccc([N+](=O)[O-])cc1

30
C12H15NO2
H -1.5650 -1.3021 1.8567
H 0.4801 2.9179 -1.4273
H -2.7694 4.3524 -1.3557
H 1.3238 -4.0658 -1.0474
H -2.3257 3.3119 -0.1901
H 2.0445 -1.7958 -0.3778
N -1.9951 3.8022 -1.0114
H 0.0011 0.3858 1.8924
H -2.2718 -3.5907 1.2287
C 0.6930 -3.4654 -0.4070
O 0.7551 0.8375 0.0300
H 0.0851 1.4996 -2.3856
C 0.7270 -0.0202 1.1872
H -1.4282 3.3438 -2.9562
C -1.5903 2.8211 -2.0142
O -1.4623 1.1542 0.2455
C -0.5191 -3.9744 0.0517
C 0.2879 -1.4104 0.7910
H 3.0719 1.2977 0.4804
H 2.1812 -0.6420 2.6813
C -1.3280 -3.2007 0.8748
H 4.0898 0.6142 1.8684
C 2.0916 -0.0142 1.8027
C 3.1412 0.6701 1.3558
C -0.4306 1.3445 -0.3502
C 1.0974 -2.1906 -0.0342
H -0.8301 -4.9697 -0.2328
H -2.3407 2.0439 -2.1911
C -0.9275 -1.9186 1.2378
C -0.2870 2.1638 -1.6035
SMILES: C=C[C@@H](OC(=O)CCN)c1ccccc1